# Computed heats of reaction (gas phase, 298.15 K, ±0.6 kcal/mol)

reaction	type	reaction enthalpy (kcal/mol)	ΔG (kcal/mol)
CC(=O)OC(Cc1ccccc1)B(O)O + O[N+](=O)[O-] -> CC(=O)OC(Cc1ccccc1[N+](=O)[O-])B(O)O + O	nitration of the aromatic ring with nitric acid	-27.1	-25.1
CC(=O)OC(Cc1ccccc1)B(O)O + ClCl -> CC(=O)OC(Cc1cccc(Cl)c1)B(O)O + Cl	chlorination of the aromatic ring	-28.5	-27.3
SC1CCC(C2CC2)C1 + ClCl -> SC1CCC(Cl)(C2CC2)C1 + Cl	chlorination of a saturated carbon	-33.3	-32.4
SC1CCC(C2CC2)C1 + ClCl -> SC1(Cl)CCC(C2CC2)C1 + Cl	chlorination of a saturated carbon	-31.3	-30.6
C#Cn1cnc(CC)n1 + ClCl -> C#Cn1cnc(C(C)Cl)n1 + Cl	chlorination of a saturated carbon	-28.0	-27.2